## Reaction enthalpies from bond strengths, calculated (gas phase, 298.15 K, bond dissociation enthalpies in kJ/mol, ±2 kJ/mol)

NC(=O)C=CC=NF + S (hydrogen sulfide) -> NC(=O)C=CC=NS + F (hydrogen fluoride): ΔH -150.2 kJ/mol
  broken: N-F in NC(=O)C=CC=NF 287.3, S-H in S (hydrogen sulfide) 380.5
  formed: N-S in NC(=O)C=CC=NS 247.7, F-H in F (hydrogen fluoride) 570.3